Conformers of CC(C)(C)C/N=C/C[N+](=O)[O-], calculated (gas phase, atoms numbered as in the SMILES, hydrogens last, from a machine-learned potential, ±0.1 kcal/mol)

| conformer | shape | relative energy (kcal/mol) |
| --- | --- | --- |
| 1 | C1-C2-C5-N6 -59°; C2-C5-N6-C7 123°; N6-C7-C8-N9 127°; C7-C8-N9-O10 -120° | 0.00 |
| 2 | C1-C2-C5-N6 -180°; C2-C5-N6-C7 -122°; N6-C7-C8-N9 129°; C7-C8-N9-O10 55° | 0.15 |